# Deprotonation enthalpy by substituent (computed, gas phase, 298.15 K, from a machine-learned potential, ±0.6 kcal/mol)

substituent: molecule | product | deprotonation enthalpy (kcal/mol)
hydroxymethyl: CC(C)C(N)C(=O)OCCO | CC(C)C([NH-])C(=O)OCCO | 367.3
methylsulfonyl: CC(C)C(N)C(=O)OCS(C)(=O)=O | CC(C)C([NH-])C(=O)OCS(C)(=O)=O | 367.6
nitro: CC(C)C(N)C(=O)OC[N+](=O)[O-] | CC(C)C([NH-])C(=O)OC[N+](=O)[O-] | 375.0
cyano: CC(C)C(N)C(=O)OCC#N | CC(C)C([NH-])C(=O)OCC#N | 375.6
acetyl: CC(=O)COC(=O)C(N)C(C)C | CC(=O)COC(=O)C([NH-])C(C)C | 375.7
methylthio: CSCOC(=O)C(N)C(C)C | CSCOC(=O)C([NH-])C(C)C | 377.8
fluoro: CC(C)C(N)C(=O)OCF | CC(C)C([NH-])C(=O)OCF | 379.0
hydroxy: CC(C)C(N)C(=O)OCO | CC(C)C([NH-])C(=O)OCO | 380.8
acetoxy: CC(=O)OCOC(=O)C(N)C(C)C | CC(=O)OCOC(=O)C([NH-])C(C)C | 381.2
phenyl: CC(C)C(N)C(=O)OCc1ccccc1 | CC(C)C([NH-])C(=O)OCc1ccccc1 | 381.7
ethynyl: C#CCOC(=O)C(N)C(C)C | C#CCOC(=O)C([NH-])C(C)C | 382.3
benzyl: CC(C)C(N)C(=O)OCCc1ccccc1 | CC(C)C([NH-])C(=O)OCCc1ccccc1 | 382.8
aminomethyl: CC(C)C(N)C(=O)OCCN | CC(C)C([NH-])C(=O)OCCN | 383.2
amino: CC(C)C(N)C(=O)OCN | CC(C)C([NH-])C(=O)OCN | 383.3
mercapto: CC(C)C(N)C(=O)OCS | CC(C)C([NH-])C(=O)OCS | 383.6
methoxycarbonyl: COC(=O)COC(=O)C(N)C(C)C | COC(=O)COC(=O)C([NH-])C(C)C | 384.6
isopropyl: CC(C)COC(=O)C(N)C(C)C | CC(C)COC(=O)C([NH-])C(C)C | 384.8
H: COC(=O)C(N)C(C)C | COC(=O)C([NH-])C(C)C | 385.4
methyl: CCOC(=O)C(N)C(C)C | CCOC(=O)C([NH-])C(C)C | 385.8
vinyl: C=CCOC(=O)C(N)C(C)C | C=CCOC(=O)C([NH-])C(C)C | 386.7